Computed conformers of C#CC[C@](O)(OC)C(=O)OC (gas phase, atoms numbered as in the SMILES, hydrogens last, machine-learned potential, ±0.4 kJ/mol):

| conformer | shape | ΔE (kJ/mol) |
| --- | --- | --- |
| 1 | C2-C3-C4-O5 165°; C3-C4-O5-H15 150°; C3-C4-O6-C7 58°; C3-C4-C8-O9 -136°; C4-C8-O10-C11 177°; hydrogen bond O5-H···O9 2.09 Å | 0.0 |
| 2 | C2-C3-C4-O5 56°; C3-C4-O5-H15 129°; C3-C4-O6-C7 176°; C3-C4-C8-O9 -126°; C4-C8-O10-C11 178°; hydrogen bond O5-H···O9 2.02 Å | 0.1 |
| 3 | C2-C3-C4-O5 176°; C3-C4-O5-H15 117°; C3-C4-O6-C7 178°; C3-C4-C8-O9 -108°; C4-C8-O10-C11 -178°; hydrogen bond O5-H···O9 2.00 Å | 0.2 |
| 4 | C2-C3-C4-O5 -64°; C3-C4-O5-H15 100°; C3-C4-O6-C7 -178°; C3-C4-C8-O9 66°; C4-C8-O10-C11 175° | 1.4 |
| 5 | C2-C3-C4-O5 46°; C3-C4-O5-H15 149°; C3-C4-O6-C7 65°; C3-C4-C8-O9 -137°; C4-C8-O10-C11 177°; hydrogen bond O5-H···O9 2.12 Å | 3.4 |